**Bond strengths of OCCCC(=S)OCOc1ccccc1 (computed, isolated molecules, 298.15 K, ±0.6 kcal/mol)**

{"bond": "C-H", "radicals_formed": "OCCCC(=S)OCOc1cc[c]cc1 + hydrogen atom ([H])", "bond_dissociation_enthalpy_kcal_per_mol": 113.5}
{"bond": "C-H", "radicals_formed": "OCCCC(=S)OCOc1[c]cccc1 + hydrogen atom ([H])", "bond_dissociation_enthalpy_kcal_per_mol": 112.9}
{"bond": "C-H", "radicals_formed": "OCCCC(=S)OCOc1c[c]ccc1 + hydrogen atom ([H])", "bond_dissociation_enthalpy_kcal_per_mol": 112.7}
{"bond": "O-H", "radicals_formed": "[O]CCCC(=S)OCOc1ccccc1 + hydrogen atom ([H])", "bond_dissociation_enthalpy_kcal_per_mol": 106.6}
{"bond": "C-O", "radicals_formed": "[O]COC(=S)CCCO + phenyl radical ([c]1ccccc1)", "bond_dissociation_enthalpy_kcal_per_mol": 101.0}
{"bond": "C-H", "radicals_formed": "OC[CH]CC(=S)OCOc1ccccc1 + hydrogen atom ([H])", "bond_dissociation_enthalpy_kcal_per_mol": 100.5}
{"bond": "C-H", "radicals_formed": "OCCCC(=S)O[CH]Oc1ccccc1 + hydrogen atom ([H])", "bond_dissociation_enthalpy_kcal_per_mol": 100.1}
{"bond": "C-O", "radicals_formed": "hydroxyl radical ([OH]) + [CH2]CCC(=S)OCOc1ccccc1", "bond_dissociation_enthalpy_kcal_per_mol": 95.9}
{"bond": "C-H", "radicals_formed": "O[CH]CCC(=S)OCOc1ccccc1 + hydrogen atom ([H])", "bond_dissociation_enthalpy_kcal_per_mol": 94.6}
{"bond": "C-O", "radicals_formed": "OCCC[C]=S + [O]COc1ccccc1", "bond_dissociation_enthalpy_kcal_per_mol": 94.5}
{"bond": "C-C", "radicals_formed": "[CH2]CCO + S=[C]OCOc1ccccc1", "bond_dissociation_enthalpy_kcal_per_mol": 92.2}
{"bond": "C-C", "radicals_formed": "[CH2]O + [CH2]CC(=S)OCOc1ccccc1", "bond_dissociation_enthalpy_kcal_per_mol": 89.4}
{"bond": "C-H", "radicals_formed": "OCC[CH]C(=S)OCOc1ccccc1 + hydrogen atom ([H])", "bond_dissociation_enthalpy_kcal_per_mol": 88.7}
{"bond": "C-C", "radicals_formed": "[CH2]CO + [CH2]C(=S)OCOc1ccccc1", "bond_dissociation_enthalpy_kcal_per_mol": 80.9}
{"bond": "C-O", "radicals_formed": "[CH2]OC(=S)CCCO + phenoxy radical ([O]c1ccccc1)", "bond_dissociation_enthalpy_kcal_per_mol": 69.4}
{"bond": "C-O", "radicals_formed": "[O]C(=S)CCCO + [CH2]Oc1ccccc1", "bond_dissociation_enthalpy_kcal_per_mol": 65.8}